# Computed enthalpies of isomers of C4H6BF3O3 (isolated molecules, 298.15 K, from a machine-learned potential, ±0.2 kcal/mol)

isomer: enthalpy above the lowest of these (kcal/mol)
OB(O)CO/C=C/C(F)(F)F: 0.0
OB(O)CO/C=C\C(F)(F)F: 3.1